## Enthalpies of homolysis of CSC(C)CCF (calculated, gas phase, 298.15 K, from a machine-learned potential, ±0.4 kcal/mol)

bond,radicals formed,enthalpy of homolysis (kcal/mol)
C-F,[CH2]CC(C)SC + fluorine atom ([F]),113.3
C-H,[CH2]C(CCF)SC + hydrogen atom ([H]),100.7
C-H,CSC(C)C[CH]F + hydrogen atom ([H]),99.8
C-H,CSC(C)[CH]CF + hydrogen atom ([H]),99.2
C-H,[CH2]SC(C)CCF + hydrogen atom ([H]),93.6
C-H,CS[C](C)CCF + hydrogen atom ([H]),92.6
C-C,[CH2]C(C)SC + [CH2]F,91.0
C-C,C[CH]SC + [CH2]CF,83.1
C-C,CS[CH]CCF + methyl radical ([CH3]),82.5
C-S,methyl radical ([CH3]) + CC([S])CCF,73.5
C-S,C[S] + C[CH]CCF,72.0